## Heats of reaction (computed, gas phase, 298.15 K, ±0.6 kcal/mol)

reaction	ΔH (kcal/mol)
C[Si](C)(C)C(O)C([SiH3])Cl + Cl (hydrogen chloride) ⇌ C[Si](C)(C)C(O)C[SiH3] + ClCl (chlorine)	29.7
C[Si](C)(C)C(O)(Cl)C[SiH3] + Cl (hydrogen chloride) ⇌ C[Si](C)(C)C(O)C[SiH3] + ClCl (chlorine)	36.4